## Conformers (calculated, isolated molecules, atoms numbered as in the SMILES, hydrogens last, ±0.004 eV)

### COCCC(=S)OCC1CC1

conformer: shape, relative energy (eV)
1: C1-O2-C3-C4 67°; O2-C3-C4-C5 52°; C3-C4-C5-S6 -118°; C4-C5-O7-C8 -177°; C5-O7-C8-C9 177°, 0.000
2: C1-O2-C3-C4 67°; O2-C3-C4-C5 52°; C3-C4-C5-S6 -115°; C4-C5-O7-C8 -177°; C5-O7-C8-C9 -180°, 0.002
3: C1-O2-C3-C4 179°; O2-C3-C4-C5 177°; C3-C4-C5-S6 90°; C4-C5-O7-C8 178°; C5-O7-C8-C9 -178°, 0.003
4: C1-O2-C3-C4 -180°; O2-C3-C4-C5 179°; C3-C4-C5-S6 101°; C4-C5-O7-C8 178°; C5-O7-C8-C9 -179°, 0.007
5: C1-O2-C3-C4 176°; O2-C3-C4-C5 -62°; C3-C4-C5-S6 -77°; C4-C5-O7-C8 -174°; C5-O7-C8-C9 166°, 0.015

### COCCC(=S)OCCCl

1: C1-O2-C3-C4 176°; O2-C3-C4-C5 -58°; C3-C4-C5-S6 124°; C4-C5-O7-C8 172°; C5-O7-C8-C9 -82°, 0.000
2: C1-O2-C3-C4 177°; O2-C3-C4-C5 -59°; C3-C4-C5-S6 -68°; C4-C5-O7-C8 -175°; C5-O7-C8-C9 84°, 0.005
3: C1-O2-C3-C4 -172°; O2-C3-C4-C5 59°; C3-C4-C5-S6 -131°; C4-C5-O7-C8 -175°; C5-O7-C8-C9 175°, 0.019
4: C1-O2-C3-C4 177°; O2-C3-C4-C5 -61°; C3-C4-C5-S6 -67°; C4-C5-O7-C8 -177°; C5-O7-C8-C9 178°, 0.019
5: C1-O2-C3-C4 180°; O2-C3-C4-C5 -179°; C3-C4-C5-S6 -104°; C4-C5-O7-C8 -177°; C5-O7-C8-C9 176°, 0.037

### COCCC(=S)OCOc1ccccc1

1: C1-O2-C3-C4 177°; O2-C3-C4-C5 -58°; C3-C4-C5-S6 -72°; C4-C5-O7-C8 -173°; C5-O7-C8-O9 176°, 0.000
2: C1-O2-C3-C4 -71°; O2-C3-C4-C5 -57°; C3-C4-C5-S6 -82°; C4-C5-O7-C8 -175°; C5-O7-C8-O9 177°, 0.002
3: C1-O2-C3-C4 176°; O2-C3-C4-C5 -61°; C3-C4-C5-S6 -67°; C4-C5-O7-C8 -177°; C5-O7-C8-O9 176°, 0.061
4: C1-O2-C3-C4 -179°; O2-C3-C4-C5 178°; C3-C4-C5-S6 103°; C4-C5-O7-C8 178°; C5-O7-C8-O9 -180°, 0.081
5: C1-O2-C3-C4 70°; O2-C3-C4-C5 54°; C3-C4-C5-S6 81°; C4-C5-O7-C8 175°; C5-O7-C8-O9 -178°, 0.083

### COCCC(=S)OCSC

1: C1-O2-C3-C4 -174°; O2-C3-C4-C5 62°; C3-C4-C5-S6 78°; C4-C5-O7-C8 170°; C5-O7-C8-S9 -78°, 0.000
2: C1-O2-C3-C4 -179°; O2-C3-C4-C5 -58°; C3-C4-C5-S6 140°; C4-C5-O7-C8 176°; C5-O7-C8-S9 -164°, 0.042
3: C1-O2-C3-C4 -178°; O2-C3-C4-C5 -175°; C3-C4-C5-S6 -88°; C4-C5-O7-C8 -173°; C5-O7-C8-S9 83°, 0.047
4: C1-O2-C3-C4 -180°; O2-C3-C4-C5 -179°; C3-C4-C5-S6 -97°; C4-C5-O7-C8 -178°; C5-O7-C8-S9 178°, 0.067
5: C1-O2-C3-C4 -70°; O2-C3-C4-C5 -54°; C3-C4-C5-S6 -78°; C4-C5-O7-C8 -175°; C5-O7-C8-S9 -179°, 0.074